**Enthalpies of homolysis (computed, gas phase, 298.15 K, from a machine-learned potential, ±2 kJ/mol)**

Sc1ccccc1Cl

| bond | radicals formed | enthalpy of homolysis (kJ/mol) |
| --- | --- | --- |
| C-S | [SH] + Clc1[c]cccc1 | 373.6 |
| C-Cl | Sc1[c]cccc1 + [Cl] | 405.7 |
| S-H | [S]c1ccccc1Cl + [H] | 344.8 |
| C-H | Sc1[c]cccc1Cl + [H] | 473.8 |
| C-H | Sc1c[c]ccc1Cl + [H] | 474.3 |
| C-H | Sc1cc[c]cc1Cl + [H] | 475.2 |
| C-H | Sc1ccc[c]c1Cl + [H] | 476.9 |

c1ccc(-c2ccccc2C2CC2)cc1

| bond | radicals formed | enthalpy of homolysis (kJ/mol) |
| --- | --- | --- |
| C-C | [c]1ccccc1 + [c]1ccccc1C1CC1 | 483.2 |
| C-C | [c]1ccccc1-c1ccccc1 + [CH]1CC1 | 462.6 |
| C-H | [c]1ccc(-c2ccccc2C2CC2)cc1 + [H] | 472.1 |
| C-H | [c]1cccc(-c2ccccc2C2CC2)c1 + [H] | 470.4 |
| C-H | [c]1ccccc1-c1ccccc1C1CC1 + [H] | 472.1 |
| C-H | [c]1cccc(C2CC2)c1-c1ccccc1 + [H] | 471.0 |
| C-H | [c]1ccc(C2CC2)c(-c2ccccc2)c1 + [H] | 472.0 |
| C-H | [c]1ccc(-c2ccccc2)c(C2CC2)c1 + [H] | 470.9 |
| C-H | [c]1cccc(-c2ccccc2)c1C1CC1 + [H] | 465.5 |
| C-H | c1ccc(-c2ccccc2[C]2CC2)cc1 + [H] | 403.8 |
| C-H | [CH]1CC1c1ccccc1-c1ccccc1 + [H] | 451.9 |